Reaction enthalpies from bond strengths (calculated, isolated molecules, 298.15 K, bond dissociation enthalpies in kcal/mol, ±0.5 kcal/mol):

C#Cc1coc(OC)n1 + F → COc1nc(F)co1 + C#C
Broken: C-C in C#Cc1coc(OC)n1 145.1, F-H in F 136.3
Formed: C-F in COc1nc(F)co1 129.6, C-H in C#C 133.2
ΔH = 281.4 - 262.8 = 18.6 kcal/mol

Nc1ccc2nc(C=O)[nH]c2c1 + OO → O=Cc1nc2ccc(O)cc2[nH]1 + NO
Broken: C-N in Nc1ccc2nc(C=O)[nH]c2c1 104.5, O-O in OO 50.1
Formed: C-O in O=Cc1nc2ccc(O)cc2[nH]1 111.5, N-O in NO 63.6
ΔH = 154.6 - 175.1 = -20.5 kcal/mol